**Effects of one substituent, computed (isolated molecules, 298.15 K, ±2 kJ/mol)**

**Imine formation with methylamine with CN**

substituent	molecule	product	reaction enthalpy (kJ/mol)
methoxycarbonyl	COC(=O)c1cccc(C(=O)CF)c1	CN=C(CF)c1cccc(C(=O)OC)c1 + O	-1
carbamoyl	NC(=O)c1cccc(C(=O)CF)c1	CN=C(CF)c1cccc(C(N)=O)c1 + O	-1
carboxy	O=C(O)c1cccc(C(=O)CF)c1	CN=C(CF)c1cccc(C(=O)O)c1 + O	-6
phenyl	O=C(CF)c1cccc(-c2ccccc2)c1	CN=C(CF)c1cccc(-c2ccccc2)c1 + O	-3
aminomethyl	NCc1cccc(C(=O)CF)c1	CN=C(CF)c1cccc(CN)c1 + O	-2
chloro	O=C(CF)c1cccc(Cl)c1	CN=C(CF)c1cccc(Cl)c1 + O	-2
ethynyl	C#Cc1cccc(C(=O)CF)c1	C#Cc1cccc(C(CF)=NC)c1 + O	-6
benzyl	O=C(CF)c1cccc(Cc2ccccc2)c1	CN=C(CF)c1cccc(Cc2ccccc2)c1 + O	0
methylthio	CSc1cccc(C(=O)CF)c1	CN=C(CF)c1cccc(SC)c1 + O	0
cyclopropyl	O=C(CF)c1cccc(C2CC2)c1	CN=C(CF)c1cccc(C2CC2)c1 + O	2
isopropyl	CC(C)c1cccc(C(=O)CF)c1	CN=C(CF)c1cccc(C(C)C)c1 + O	-4
amino	Nc1cccc(C(=O)CF)c1	CN=C(CF)c1cccc(N)c1 + O	-4
ethyl	CCc1cccc(C(=O)CF)c1	CCc1cccc(C(CF)=NC)c1 + O	-4
methyl	Cc1cccc(C(=O)CF)c1	CN=C(CF)c1cccc(C)c1 + O	-4
bromo	O=C(CF)c1cccc(Br)c1	CN=C(CF)c1cccc(Br)c1 + O	-6
acetamido	CC(=O)Nc1cccc(C(=O)CF)c1	CN=C(CF)c1cccc(NC(C)=O)c1 + O	-5
trifluoromethyl	O=C(CF)c1cccc(C(F)(F)F)c1	CN=C(CF)c1cccc(C(F)(F)F)c1 + O	-3
hydroxy	O=C(CF)c1cccc(O)c1	CN=C(CF)c1cccc(O)c1 + O	-2
fluoro	O=C(CF)c1cccc(F)c1	CN=C(CF)c1cccc(F)c1 + O	-6
hydroxymethyl	O=C(CF)c1cccc(CO)c1	CN=C(CF)c1cccc(CO)c1 + O	-4

**Proton affinity**

substituent	molecule	product	proton affinity (kJ/mol)
hydroxymethyl	OCC(O)CB(O)O	OCC([OH2+])CB(O)O	859
4-methoxyphenyl	COc1ccc(C(O)CB(O)O)cc1	COc1ccc(C([OH2+])CB(O)O)cc1	868
methoxycarbonyl	COC(=O)C(O)CB(O)O	COC(=O)C([OH2+])CB(O)O	846
phenoxy	OB(O)CC(O)Oc1ccccc1	OB(O)CC([OH2+])Oc1ccccc1	846
propynyl	CC#CC(O)CB(O)O	CC#CC([OH2+])CB(O)O	851
H	OCCB(O)O	OB(O)CC[OH2+]	836
allyl	C=CCC(O)CB(O)O	C=CCC([OH2+])CB(O)O	858

substituent	molecule	product	proton affinity (kJ/mol)
ethynyl	C#CCC(=O)OCC=C	C#CCC(=O)[OH+]CC=C	760
propargyl	C#CCCC(=O)OCC=C	C#CCCC(=O)[OH+]CC=C	759
fluoro	C=CCOC(=O)CF	C=CC[OH+]C(=O)CF	747
hydroxymethyl	C=CCOC(=O)CCO	C=CC[OH+]C(=O)CCO	813
hydroxy	C=CCOC(=O)CO	C=CC[OH+]C(=O)CO	769
methyl	C=CCOC(=O)CC	C=CC[OH+]C(=O)CC	769
phenyl	C=CCOC(=O)Cc1ccccc1	C=CC[OH+]C(=O)Cc1ccccc1	792
cyclopropyl	C=CCOC(=O)CC1CC1	C=CC[OH+]C(=O)CC1CC1	775
methylthio	C=CCOC(=O)CSC	C=CC[OH+]C(=O)CSC	787
4-chlorophenyl	C=CCOC(=O)Cc1ccc(Cl)cc1	C=CC[OH+]C(=O)Cc1ccc(Cl)cc1	759
cyano	C=CCOC(=O)CC#N	C=CC[OH+]C(=O)CC#N	726
fluoromethyl	C=CCOC(=O)CCF	C=CC[OH+]C(=O)CCF	779
mercapto	C=CCOC(=O)CS	C=CC[OH+]C(=O)CS	770
trifluoromethyl	C=CCOC(=O)CC(F)(F)F	C=CC[OH+]C(=O)CC(F)(F)F	720
nitrooxy	C=CCOC(=O)CO[N+](=O)[O-]	C=CC[OH+]C(=O)CO[N+](=O)[O-]	736
ethyl	C=CCOC(=O)CCC	C=CC[OH+]C(=O)CCC	773
4-fluorophenyl	C=CCOC(=O)Cc1ccc(F)cc1	C=CC[OH+]C(=O)Cc1ccc(F)cc1	784
bromo	C=CCOC(=O)CBr	C=CC[OH+]C(=O)CBr	754
4-methoxyphenyl	C=CCOC(=O)Cc1ccc(OC)cc1	C=CC[OH+]C(=O)Cc1ccc(OC)cc1	782
hydroperoxy	C=CCOC(=O)COO	C=CC[OH+]C(=O)COO	773